Computed bond strengths of CC(=O)ON1CCN(OC(C)=O)CC1 (gas phase, 298.15 K, ±0.6 kcal/mol)

| bond | radicals formed | bond dissociation enthalpy (kcal/mol) |
| --- | --- | --- |
| N-O | CC([O])=O + CC(=O)ON1CC[N]CC1 | 53.2 |
| C-O | C[C]=O (acetyl radical) + CC(=O)ON1CCN([O])CC1 | 65.4 |
| C-C | [CH3] (methyl radical) + CC(=O)ON1CCN(O[C]=O)CC1 | 91.3 |
| C-H | CC(=O)ON1[CH]CN(OC(C)=O)CC1 + [H] (hydrogen atom) | 94.9 |
| C-H | [CH2]C(=O)ON1CCN(OC(C)=O)CC1 + [H] (hydrogen atom) | 96.8 |